Reaction enthalpies from bond strengths (calculated, isolated molecules, 298.15 K, bond dissociation enthalpies in kcal/mol, ±0.5 kcal/mol)

C#Cc1cccc(Cl)n1 + BrBr → C#CBr + Clc1cccc(Br)n1: ΔH 6.8 kcal/mol
  broken: C-C in C#Cc1cccc(Cl)n1 133.7, Br-Br in BrBr 46.0
  formed: C-Br in C#CBr 95.3, C-Br in Clc1cccc(Br)n1 77.6

NCCOC(=O)C(O)Cc1ccccc1 + Br → NCCOC(=O)C(O)Br + Cc1ccccc1: ΔH 6.4 kcal/mol
  broken: C-C in NCCOC(=O)C(O)Cc1ccccc1 65.0, Br-H in Br 87.2
  formed: C-Br in NCCOC(=O)C(O)Br 56.3, C-H in Cc1ccccc1 89.5

CCSCC(F)(F)F + S → CS + CSCC(F)(F)F: ΔH 4.9 kcal/mol
  broken: C-C in CCSCC(F)(F)F 83.5, S-H in S 90.9
  formed: C-S in CS 74.4, C-H in CSCC(F)(F)F 95.1